Vibrations, computed (gas phase, harmonic)

**C=CC[C@@H]1N[C@@H]1CC#N, C7H10N2**

Harmonic vibrations (cm^-1): 33, 61, 88, 136, 183, 255, 353, 369, 388, 458, 478, 572, 641, 796, 847, 913, 926, 937, 941, 966, 981, 1015, 1030, 1037, 1125, 1168, 1177, 1213, 1266, 1278, 1290, 1311, 1325, 1331, 1425, 1458, 1476, 1481, 1494, 1695, 2299, 3046, 3075, 3094, 3128, 3142, 3143, 3157, 3157, 3237, 3532
Zero-point energy: 100.0 kcal/mol
Entropy at 298.15 K (vibrations below 60 cm^-1 counted as 60): 404.7 J/(mol K)
Rotational constants (GHz): 2.726, 0.909, 0.729

**C=CC[C@@H]1N[C@H]1CC#N, C7H10N2**

Harmonic vibrations (cm^-1): 46, 69, 77, 135, 224, 257, 314, 365, 417, 438, 477, 545, 715, 805, 806, 900, 930, 951, 956, 968, 988, 1021, 1036, 1092, 1131, 1163, 1179, 1196, 1272, 1279, 1294, 1320, 1329, 1347, 1384, 1457, 1476, 1493, 1499, 1691, 2298, 3038, 3067, 3083, 3116, 3140, 3142, 3156, 3163, 3236, 3480
Zero-point energy: 100.0 kcal/mol
Entropy at 298.15 K (vibrations below 60 cm^-1 counted as 60): 403.0 J/(mol K)
Rotational constants (GHz): 3.377, 0.828, 0.760

**COCC(=O)OC(=O)CC(=O)O, C6H8O6**

Harmonic vibrations (cm^-1): 29, 46, 60, 78, 100, 132, 156, 201, 228, 300, 329, 347, 414, 462, 511, 537, 555, 604, 658, 701, 762, 843, 920, 932, 972, 996, 1045, 1144, 1171, 1182, 1184, 1197, 1246, 1266, 1314, 1321, 1409, 1421, 1441, 1463, 1488, 1502, 1519, 1818, 1837, 1848, 3011, 3014, 3085, 3094, 3105, 3148, 3155, 3768
Zero-point energy: 93.0 kcal/mol
Entropy at 298.15 K (vibrations below 60 cm^-1 counted as 60): 470.6 J/(mol K)
Rotational constants (GHz): 1.415, 0.625, 0.502

**COc1ccc([C@@H](CCC(C)=O)OC(C)=O)cc1, C14H18O4**

Harmonic vibrations (cm^-1): 21, 38, 45, 46, 69, 76, 88, 94, 116, 134, 146, 184, 227, 236, 242, 269, 295, 336, 353, 418, 420, 445, 475, 477, 500, 552, 582, 605, 619, 632, 649, 740, 761, 778, 808, 826, 845, 874, 899, 948, 963, 977, 979, 994, 1008, 1031, 1052, 1072, 1083, 1087, 1120, 1131, 1183, 1193, 1196, 1214, 1216, 1239, 1262, 1286, 1292, 1323, 1339, 1354, 1378, 1386, 1404, 1410, 1417, 1458, 1465, 1470, 1477, 1480, 1480, 1487, 1488, 1507, 1518, 1558, 1632, 1667, 1774, 1784, 3022, 3031, 3044, 3054, 3066, 3085, 3090, 3109, 3118, 3123, 3140, 3158, 3162, 3178, 3180, 3186, 3207, 3222
Zero-point energy: 187.1 kcal/mol
Entropy at 298.15 K (vibrations below 60 cm^-1 counted as 60): 594.7 J/(mol K)
Rotational constants (GHz): 0.779, 0.202, 0.178

**CC(=O)c1cnncc1S, C6H6N2OS**

Harmonic vibrations (cm^-1): 46, 115, 196, 201, 232, 279, 364, 397, 406, 427, 490, 514, 618, 623, 732, 773, 802, 906, 923, 958, 978, 1007, 1048, 1103, 1156, 1209, 1296, 1310, 1340, 1400, 1469, 1482, 1490, 1552, 1595, 1721, 2640, 3051, 3124, 3172, 3177, 3205
Zero-point energy: 70.8 kcal/mol
Entropy at 298.15 K (vibrations below 60 cm^-1 counted as 60): 393.5 J/(mol K)
Rotational constants (GHz): 1.444, 1.214, 0.662

**COC[C@@H]1C(=O)N[C@@H]1B(O)O, C5H10BNO4**

Harmonic vibrations (cm^-1): 61, 64, 100, 120, 150, 189, 221, 249, 278, 327, 385, 406, 440, 480, 556, 603, 630, 691, 756, 795, 824, 913, 945, 1000, 1011, 1035, 1050, 1129, 1166, 1170, 1180, 1192, 1204, 1234, 1255, 1278, 1303, 1344, 1374, 1428, 1436, 1448, 1484, 1502, 1513, 1526, 1840, 2991, 3014, 3022, 3052, 3081, 3108, 3150, 3608, 3623, 3852
Zero-point energy: 105.5 kcal/mol
Entropy at 298.15 K (vibrations below 60 cm^-1 counted as 60): 440.5 J/(mol K)
Rotational constants (GHz): 1.226, 1.000, 0.602